Enthalpies of homolysis, calculated (gas phase, 298.15 K, some bonds left out, ±0.02 eV)

N#CCOC(=O)NCC(=O)O:

bond: radicals formed, enthalpy of homolysis (eV)
C-C: [C]#N + [CH2]OC(=O)NCC(=O)O, 4.962
C-O: [CH2]C#N + [O]C(=O)NCC(=O)O, 3.359
C-O: N#CC[O] + O=[C]NCC(=O)O, 4.346
C-N: N#CCO[C]=O + [NH]CC(=O)O, 4.509
C-N: N#CCOC([NH])=O + [CH2]C(=O)O, 4.043
C-C: [CH2]NC(=O)OCC#N + O=[C]O, 3.750
C-O: N#CCOC(=O)NC[C]=O + hydroxyl radical ([OH]), 4.790
C-H: N#C[CH]OC(=O)NCC(=O)O + hydrogen atom ([H]), 3.903
N-H: N#CCOC(=O)[N]CC(=O)O + hydrogen atom ([H]), 4.810
C-H: N#CCOC(=O)N[CH]C(=O)O + hydrogen atom ([H]), 3.688
O-H: N#CCOC(=O)NCC([O])=O + hydrogen atom ([H]), 4.850

O=C(NCF)NCC1CC1:

C-N: O=[C]NCC1CC1 + [NH]CF, 4.072
C-N: [NH]C(=O)NCC1CC1 + [CH2]F, 4.187
C-F: [CH2]NC(=O)NCC1CC1 + fluorine atom ([F]), 4.796
C-N: O=[C]NCF + [NH]CC1CC1, 4.160
C-N: [NH]C(=O)NCF + [CH2]C1CC1, 3.903
C-C: [CH2]NC(=O)NCF + [CH]1CC1, 4.056
N-H: O=C([N]CF)NCC1CC1 + hydrogen atom ([H]), 4.514
C-H: O=C(N[CH]F)NCC1CC1 + hydrogen atom ([H]), 4.285
N-H: O=C([N]CC1CC1)NCF + hydrogen atom ([H]), 4.511
C-H: O=C(N[CH]C1CC1)NCF + hydrogen atom ([H]), 4.055
C-H: O=C(NCF)NC[C]1CC1 + hydrogen atom ([H]), 4.624
C-H: O=C(NCF)NCC1[CH]C1 + hydrogen atom ([H]), 4.727

CC(=O)c1cc2ccc(N(C)C)cc2o1:

C-C: methyl radical ([CH3]) + CN(C)c1ccc2cc([C]=O)oc2c1, 3.748
C-C: acetyl radical (C[C]=O) + CN(C)c1ccc2c[c]oc2c1, 4.633
C-N: CC(=O)c1cc2cc[c]cc2o1 + C[N]C, 4.123
C-N: C[N]c1ccc2cc(C(C)=O)oc2c1 + methyl radical ([CH3]), 2.958
C-H: [CH2]C(=O)c1cc2ccc(N(C)C)cc2o1 + hydrogen atom ([H]), 4.165
C-H: CC(=O)c1[c]c2ccc(N(C)C)cc2o1 + hydrogen atom ([H]), 5.233
C-H: CC(=O)c1cc2[c]cc(N(C)C)cc2o1 + hydrogen atom ([H]), 4.915
C-H: CC(=O)c1cc2c[c]c(N(C)C)cc2o1 + hydrogen atom ([H]), 4.838
C-H: [CH2]N(C)c1ccc2cc(C(C)=O)oc2c1 + hydrogen atom ([H]), 3.907
C-H: CC(=O)c1cc2ccc(N(C)C)[c]c2o1 + hydrogen atom ([H]), 4.953

CC(C)C(C)(C1CCSC1)C(F)C(=O)Nc1ncccc1Br:

C-C: methyl radical ([CH3]) + C[CH]C(C)(C1CCSC1)C(F)C(=O)Nc1ncccc1Br, 3.623
C-C: isopropyl radical (C[CH]C) + C[C](C1CCSC1)C(F)C(=O)Nc1ncccc1Br, 3.364
C-C: CC(C)[C](C1CCSC1)C(F)C(=O)Nc1ncccc1Br + methyl radical ([CH3]), 3.554
C-C: C[C](C(C)C)C(F)C(=O)Nc1ncccc1Br + [CH]1CCSC1, 3.411
C-C: C[C](C(C)C)C1CCSC1 + O=C([CH]F)Nc1ncccc1Br, 3.362
C-F: CC(C)C(C)([CH]C(=O)Nc1ncccc1Br)C1CCSC1 + fluorine atom ([F]), 4.644
C-C: CC(C)C(C)([CH]F)C1CCSC1 + O=[C]Nc1ncccc1Br, 3.615
C-N: CC(C)C(C)(C(F)[C]=O)C1CCSC1 + [NH]c1ncccc1Br, 3.741
C-N: CC(C)C(C)(C1CCSC1)C(F)C([NH])=O + Brc1[c]nccc1, 4.815
C-Br: CC(C)C(C)(C1CCSC1)C(F)C(=O)Nc1[c]cccn1 + bromine atom ([Br]), 3.381
C-H: [CH2]C(C)C(C)(C1CCSC1)C(F)C(=O)Nc1ncccc1Br + hydrogen atom ([H]), 4.363
C-H: [CH2]C(C(C)C)(C1CCSC1)C(F)C(=O)Nc1ncccc1Br + hydrogen atom ([H]), 4.411
C-H: CC(C)C(C)([C]1CCSC1)C(F)C(=O)Nc1ncccc1Br + hydrogen atom ([H]), 3.937
C-H: CC(C)C(C)(C1[CH]CSC1)C(F)C(=O)Nc1ncccc1Br + hydrogen atom ([H]), 4.287
C-H: CC(C)C(C)(C1C[CH]SC1)C(F)C(=O)Nc1ncccc1Br + hydrogen atom ([H]), 3.956
C-H: CC(C)C(C)(C1[CH]SCC1)C(F)C(=O)Nc1ncccc1Br + hydrogen atom ([H]), 3.910
C-H: CC(C)C(C)([C](F)C(=O)Nc1ncccc1Br)C1CCSC1 + hydrogen atom ([H]), 3.873
N-H: CC(C)C(C)(C1CCSC1)C(F)C(=O)[N]c1ncccc1Br + hydrogen atom ([H]), 4.377
C-H: CC(C)C(C)(C1CCSC1)C(F)C(=O)Nc1n[c]ccc1Br + hydrogen atom ([H]), 4.727
C-H: CC(C)C(C)(C1CCSC1)C(F)C(=O)Nc1nc[c]cc1Br + hydrogen atom ([H]), 4.925
C-H: CC(C)C(C)(C1CCSC1)C(F)C(=O)Nc1ncc[c]c1Br + hydrogen atom ([H]), 4.945